## Calculated electron affinities of radicals (isolated molecules, 298.15 K, ±0.03 eV)

{"radical": "[NH]C(=O)c1c[nH]c2cc(-c3ccccc3)ccc12", "anion": "[NH-]C(=O)c1c[nH]c2cc(-c3ccccc3)ccc12", "electron_affinity_ev": 2.939}
{"radical": "NC(=O)C1=C[N]c2cc(-c3ccccc3)ccc21", "anion": "NC(=O)c1c[n-]c2cc(-c3ccccc3)ccc12", "electron_affinity_ev": 3.073}
{"radical": "N#Cc1ccc2c(c1)[N]C=C2", "anion": "N#Cc1ccc2cc[n-]c2c1", "electron_affinity_ev": 3.105}
{"radical": "N#Cc1ccc2c(c1)[N]C=C2[N+](=O)[O-]", "anion": "N#Cc1ccc2c([N+](=O)[O-])c[n-]c2c1", "electron_affinity_ev": 4.101}